A relaxed molecule: calculated positions (Å); atoms in the order of the SMILES, hydrogens last

CC[C@@H](O)/C=C\C(C)C

atom x y z
C1 0.767 2.528 0.283
C2 1.919 1.769 -0.356
C3 1.520 0.370 -0.795
O4 2.626 -0.146 -1.539
C5 1.227 -0.524 0.370
C6 0.057 -1.083 0.692
C7 -1.263 -0.941 -0.005
C8 -1.791 -2.315 -0.411
C9 -2.262 -0.236 0.911
H10 1.075 3.530 0.577
H11 0.401 2.014 1.171
H12 -0.067 2.629 -0.414
H13 2.759 1.686 0.336
H14 2.283 2.298 -1.238
H15 0.646 0.448 -1.449
H16 2.451 -1.073 -1.716
H17 2.091 -0.723 0.998
H18 0.031 -1.714 1.578
H19 -1.138 -0.337 -0.905
H20 -1.109 -2.815 -1.097
H21 -2.764 -2.227 -0.896
H22 -1.911 -2.950 0.469
H23 -1.918 0.763 1.177
H24 -2.397 -0.804 1.833
H25 -3.235 -0.148 0.425